## Geometry (calculated, isolated molecules, Å, at the energy minimum)

41
C13H21F2NO2S2
C -1.062 1.473 -1.402
H 3.986 -3.255 -2.177
O 1.898 1.430 -0.588
S 2.050 0.113 -0.027
H -1.201 -2.134 0.191
C 0.807 0.565 2.371
N -0.598 0.712 2.838
F -1.027 3.008 -3.177
H -1.096 -1.287 2.352
H 2.959 -1.309 -3.218
H 3.857 -0.327 -2.043
H -3.378 -0.775 2.626
H -0.287 2.029 0.517
H -3.234 0.792 1.846
H 0.968 -0.761 -1.935
C -0.979 2.912 -1.820
H -0.213 0.973 -1.863
H -1.990 1.697 0.505
H -3.547 -0.250 -0.225
C 3.178 -1.168 -2.163
S 1.933 -2.792 -0.871
H -3.552 -1.839 0.506
C -1.036 1.346 0.119
C -1.345 -0.256 2.051
F -2.050 3.607 -1.340
H 1.240 1.546 2.173
H 1.446 0.056 3.092
C 3.631 -2.481 -1.504
C 0.708 -0.278 1.065
C -0.756 -0.077 0.648
C -2.850 -0.226 1.849
O 3.265 -0.207 0.669
H 4.321 -2.331 -0.680
C -1.557 -1.142 -0.093
H -0.658 0.525 3.829
H -0.074 3.411 -1.477
C -2.997 -0.905 0.450
H -1.514 -1.075 -1.178
C 1.856 -1.047 -1.378
H -1.978 1.059 -1.827
H 0.875 -1.333 1.290
SMILES: O=S(=O)([C@H]1CCS1)[C@H]1CN[C@H]2CCC[C@]12CCC(F)F

41
C13H21F2NO2S2
S 0.225 0.133 1.813
H 0.422 2.286 -1.611
C 0.234 -1.304 2.885
H -1.016 3.923 -0.608
O -0.641 1.119 2.400
C 0.046 -0.111 -2.099
C -2.307 2.275 -1.269
C 2.132 -0.916 -3.227
H -0.781 -1.679 2.972
F 3.476 -1.071 -3.095
N -2.804 0.306 0.133
S 1.024 -0.866 4.466
H 2.046 0.708 -1.888
H 1.843 -0.865 -1.140
C -1.222 2.879 -0.380
H 2.808 -2.570 4.224
F 1.931 -0.130 -4.322
H 0.761 2.047 0.089
C 1.560 -0.260 -2.004
H -2.726 1.020 0.851
H 3.090 -1.132 3.196
H -1.499 2.821 0.673
H -2.259 -1.096 1.592
H 1.707 -2.285 1.527
C -0.021 1.978 -0.661
H 1.004 -3.322 2.786
H -2.272 -1.695 -0.065
H -2.491 0.188 -1.918
C -0.540 -0.473 0.321
H -3.320 2.592 -1.025
H -2.116 2.535 -2.312
C 2.346 -1.808 3.605
C -2.127 0.777 -1.072
C -2.024 -0.837 0.563
H 0.058 -1.348 0.057
O 1.600 0.451 1.535
H -0.201 0.493 -2.975
H -0.411 -1.095 -2.257
H 1.705 -1.895 -3.448
C -0.586 0.543 -0.868
C 1.346 -2.316 2.554
SMILES: O=S(=O)([C@H]1CCS1)[C@H]1CN[C@H]2CCC[C@@]12CCC(F)F

41
C13H21F2NO2S2
H -0.969 0.084 -2.308
C 3.211 0.097 -0.667
H 3.017 -2.032 -1.199
C -1.766 -1.604 1.005
C -2.702 -2.446 1.895
C 0.833 1.619 1.805
C -0.057 0.645 0.966
H 0.973 1.213 2.811
O -1.414 -0.039 3.076
H 2.470 -0.942 -2.451
S -0.644 -0.654 2.029
H -0.976 1.135 0.649
C -3.909 -1.500 1.797
S -3.167 -0.645 0.349
H 1.355 1.099 -2.128
H 1.012 -1.917 -0.001
H -4.864 -1.965 1.578
H -3.988 -0.819 2.639
H -1.170 -2.133 0.268
C 2.494 -1.095 -1.374
C 1.047 -1.171 -0.793
H -1.573 1.387 -1.300
F -0.685 3.282 -2.902
O 0.433 -1.538 2.389
H 0.355 2.592 1.901
H 4.189 -0.186 -0.284
C 2.224 0.426 0.432
H -2.332 -2.626 2.902
H 2.865 1.902 1.712
H 2.303 -0.370 1.189
F -0.019 1.625 -4.162
H -2.903 -3.397 1.408
C 0.605 1.244 -1.351
C 0.852 0.236 -0.214
N 2.108 1.728 1.064
H 0.321 -1.445 -1.558
H 3.346 0.942 -1.340
C -0.774 1.109 -1.990
H 0.739 2.256 -0.971
C -0.926 1.978 -3.209
H -1.915 1.923 -3.661
SMILES: O=S(=O)([C@H]1CCS1)[C@H]1CN[C@@H]2CCC[C@]21CCC(F)F

19
C4H11NO2Si
H -0.356 2.128 -0.017
H -1.548 -1.366 -2.097
C 1.449 -0.241 -1.315
N 0.678 2.553 2.301
C -0.343 1.257 0.643
O 1.578 2.651 3.047
O 0.775 1.357 1.548
Si -0.138 -0.343 -0.345
H 1.611 -1.150 -1.895
H -1.274 1.252 1.214
H -1.012 -1.829 1.434
H 0.020 -2.720 0.316
H 2.301 -0.111 -0.647
H 1.435 0.600 -2.009
C -0.094 -1.774 0.847
H -1.667 0.390 -2.158
C -1.611 -0.466 -1.483
H 0.742 -1.673 1.540
H -2.545 -0.514 -0.923
SMILES: C[Si](C)(C)CON=O

34
C12H15FN4O2
N 1.404 -0.179 -2.584
F -0.530 2.237 0.524
O -2.133 -0.894 0.513
C 0.889 -2.007 -4.078
C 1.035 -1.450 -2.688
H 0.971 0.689 3.886
C 0.949 -1.701 -0.349
H 0.766 2.171 2.947
C -1.677 0.179 0.157
H 2.262 -0.125 1.613
C 0.334 1.190 3.158
H 1.119 -1.438 -6.012
H 1.458 -0.200 -4.818
H -2.211 2.534 2.142
H -0.126 -0.608 2.088
C 0.791 -2.271 -1.587
H -1.425 0.411 4.122
N 1.550 0.377 -1.383
C 0.208 0.406 1.854
H 0.768 -2.260 0.559
C -1.117 1.326 3.617
H 0.492 -3.296 -1.743
N -1.747 0.654 -1.101
N 1.141 -1.122 -5.062
H -1.268 2.151 4.310
H 1.821 1.379 0.805
C -1.924 1.498 2.316
H -2.823 0.887 2.311
O 0.560 -3.166 -4.254
H -2.126 0.056 -1.812
C 1.331 -0.354 -0.288
C -0.988 1.080 1.173
C 1.486 0.366 1.020
H -1.239 1.481 -1.357
SMILES: NC(=O)c1ccc(C[C@H]2CCC[C@]2(F)C(N)=O)nn1

20
C7H10N2O
H 1.852 3.239 2.527
N -0.936 -1.029 -0.030
O 3.064 0.334 -1.373
H -2.073 0.603 0.733
C 1.571 2.563 1.758
H -1.671 -0.678 1.894
C 1.258 1.807 0.873
H -0.509 -1.190 -2.071
N 1.455 -1.127 -0.463
C 2.045 0.059 -0.807
H -2.204 -1.413 -1.629
H 0.497 -0.670 1.393
H -1.518 0.216 -1.663
H -2.900 -0.963 0.657
H 1.817 -2.066 -0.488
C -1.945 -0.481 0.859
C 0.888 0.863 -0.157
H 0.244 1.317 -0.909
C 0.370 -0.551 0.317
C -1.305 -0.835 -1.422
SMILES: C#C[C@H]1C(=O)N[C@@H]1N(C)C